Proton affinities, computed (isolated molecules, 298.15 K, ±2 kJ/mol):

CC(=O)OC1CN(O)CCO1

{"ion_formed": "CC(=O)OC1C[NH+](O)CCO1", "atom": "N", "proton_affinity_kj_per_mol": 919}
{"ion_formed": "CC(=[OH+])OC1CN(O)CCO1", "atom": "O", "proton_affinity_kj_per_mol": 864}
{"ion_formed": "CC(=O)OC1CN(O)CC[OH+]1", "atom": "O", "proton_affinity_kj_per_mol": 843}
{"ion_formed": "CC(=O)[OH+]C1CN(O)CCO1", "atom": "O", "proton_affinity_kj_per_mol": 806}

C#Cc1cccc(OCO)c1

{"ion_formed": "C#Cc1cccc([OH+]CO)c1", "atom": "O", "proton_affinity_kj_per_mol": 784}

O=C(Oc1cnn[nH]1)C1CCC(OC(F)(F)F)CCO1

{"ion_formed": "O=C(Oc1c[nH+]n[nH]1)C1CCC(OC(F)(F)F)CCO1", "atom": "N", "proton_affinity_kj_per_mol": 914}
{"ion_formed": "O=C(Oc1cn[nH+][nH]1)C1CCC(OC(F)(F)F)CCO1", "atom": "N", "proton_affinity_kj_per_mol": 875}
{"ion_formed": "O=C(Oc1cnn[nH]1)C1CCC(OC(F)(F)F)CC[OH+]1", "atom": "O", "proton_affinity_kj_per_mol": 801}
{"ion_formed": "[OH+]=C(Oc1cnn[nH]1)C1CCC(OC(F)(F)F)CCO1", "atom": "O", "proton_affinity_kj_per_mol": 797}
{"ion_formed": "O=C([OH+]c1cnn[nH]1)C1CCC(OC(F)(F)F)CCO1", "atom": "O", "proton_affinity_kj_per_mol": 723}

COCCC(=O)Cl

{"ion_formed": "C[OH+]CCC(=O)Cl", "atom": "O", "proton_affinity_kj_per_mol": 826}

O=CC(=CC1CCC1)C1CC1

{"ion_formed": "[OH+]=CC(=CC1CCC1)C1CC1", "atom": "O", "proton_affinity_kj_per_mol": 877}

CSC1CC(S(C)(=O)=O)OC1=O

{"ion_formed": "CSC1CC(S(C)(=O)=[OH+])OC1=O", "atom": "O", "proton_affinity_kj_per_mol": 834}
{"ion_formed": "CSC1CC(S(C)(=O)=O)OC1=[OH+]", "atom": "O", "proton_affinity_kj_per_mol": 822}
{"ion_formed": "C[SH+]C1CC(S(C)(=O)=O)OC1=O", "atom": "S", "proton_affinity_kj_per_mol": 815}
{"ion_formed": "CSC1CC(S(C)(=O)=O)[OH+]C1=O", "atom": "O", "proton_affinity_kj_per_mol": 756}

CC(=O)Nc1csc(CN)n1

{"ion_formed": "CC(=O)Nc1csc(CN)[nH+]1", "atom": "N", "proton_affinity_kj_per_mol": 956}
{"ion_formed": "CC(=[OH+])Nc1csc(CN)n1", "atom": "O", "proton_affinity_kj_per_mol": 929}
{"ion_formed": "CC(=O)Nc1csc(C[NH3+])n1", "atom": "N", "proton_affinity_kj_per_mol": 918}

COC(=O)C1CN(Br)CCO1

{"ion_formed": "COC(=O)C1C[NH+](Br)CCO1", "atom": "N", "proton_affinity_kj_per_mol": 913}
{"ion_formed": "COC(=[OH+])C1CN(Br)CCO1", "atom": "O", "proton_affinity_kj_per_mol": 850}
{"ion_formed": "COC(=O)C1CN(Br)CC[OH+]1", "atom": "O", "proton_affinity_kj_per_mol": 822}
{"ion_formed": "C[OH+]C(=O)C1CN(Br)CCO1", "atom": "O", "proton_affinity_kj_per_mol": 772}

CS(=O)CC(=O)S

{"ion_formed": "CS(=[OH+])CC(=O)S", "atom": "O", "proton_affinity_kj_per_mol": 877}

CC(=O)c1cccc(NC[N+](=O)[O-])c1

{"ion_formed": "CC(=[OH+])c1cccc(NC[N+](=O)[O-])c1", "atom": "O", "proton_affinity_kj_per_mol": 859}
{"ion_formed": "CC(=O)c1cccc([NH2+]C[N+](=O)[O-])c1", "atom": "N", "proton_affinity_kj_per_mol": 837}

CCc1ccc2cccc(C#N)c2c1

{"ion_formed": "CCc1ccc2cccc(C#[NH+])c2c1", "atom": "N", "proton_affinity_kj_per_mol": 833}